**Proton affinities (calculated, isolated molecules, 298.15 K, ±0.5 kcal/mol)**

**OCCc1cccc(C2CC2)c1**

ion formed: atom, proton affinity (kcal/mol)
- [OH2+]CCc1cccc(C2CC2)c1: O, 196.0

**OCCc1cccc(Cc2ccccc2)c1**

- [OH2+]CCc1cccc(Cc2ccccc2)c1: O, 202.2

**OCCc1cccc(S)c1**

- [OH2+]CCc1cccc(S)c1: O, 193.9
- OCCc1cccc([SH2+])c1: S, 193.0